Enthalpies of isomers, calculated (gas phase, 298.15 K, ±0.2 kcal/mol):

C13H15FS:

{"isomer": "CS[C@@H]1CCC=C[C@@H]1c1ccc(F)cc1", "relative_enthalpy_kcal_per_mol": 1.0}
{"isomer": "CS[C@@H]1CCC=C[C@H]1c1ccc(F)cc1", "relative_enthalpy_kcal_per_mol": 0.0}

C8H14N2:

{"isomer": "CC(C)CN(C)/C=C\\C#N", "relative_enthalpy_kcal_per_mol": 1.3}
{"isomer": "CC(C)CN(C)/C=C/C#N", "relative_enthalpy_kcal_per_mol": 0.0}

C19H17FN2O2:

{"isomer": "OCCc1ccc(/C=N\\c2cc3cccc(NO)c3cc2F)cc1", "relative_enthalpy_kcal_per_mol": 3.6}
{"isomer": "OCCc1ccc(/C=N/c2cc3cccc(NO)c3cc2F)cc1", "relative_enthalpy_kcal_per_mol": 0.0}